# Heats of reaction, calculated (isolated molecules, 298.15 K, ±0.04 eV)

reaction                                                                              heat of reaction (eV)  Gibbs energy of reaction (eV)
C#Cc1coc(C(C=O)OC2(C#N)CC2CN)n1 + hydrogen, [H][H] → C#Cc1coc(C(C=O)OC(C#N)C(C)CN)n1  -1.505                 -1.188
C#Cc1coc(C(C=O)OC2(C#N)CC2CN)n1 + methanol, CO → C#Cc1coc(C(OC2(C#N)CC2CN)C(O)OC)n1   -0.718                 -0.133